## Computed electron affinities of radicals (isolated molecules, 298.15 K, machine-learned potential, ±1.9 kJ/mol)

radical: anion | electron affinity (kJ/mol)
[CH2]C(=O)NCC(=O)Cl: [CH2-]C(=O)NCC(=O)Cl | 193
CC(=O)[N]CC(=O)Cl: CC(=O)[N-]CC(=O)Cl | 319
[O]CCc1ccco1: [O-]CCc1ccco1 | 200
CC1([S])OCCO1: CC1([S-])OCCO1 | 234
C=CC1[N]CCN1: C=CC1[N-]CCN1 | 98
[CH2]S(=O)(=O)c1ncco1: [CH2-]S(=O)(=O)c1ncco1 | 261